**Calculated geometry and vibrations (gas phase, Å, at the energy minimum)**

**C#CCC[C@H](Cl)C(C)C, C8H13Cl**

Frequencies (harmonic, cm-1): 42, 69, 92, 176, 202, 214, 230, 245, 292, 320, 346, 409, 458, 522, 567, 642, 653, 667, 829, 846, 884, 934, 976, 992, 1015, 1034, 1107, 1116, 1156, 1198, 1224, 1248, 1294, 1322, 1361, 1367, 1375, 1407, 1410, 1426, 1479, 1484, 1495, 1501, 1513, 1520, 2174, 3008, 3037, 3040, 3043, 3057, 3084, 3100, 3106, 3113, 3118, 3122, 3124, 3464
Zero-point energy: 5.161 eV
Entropy at 298.15 K (vibrations below 60 cm^-1 counted as 60): 429.4 J/(mol K)
Rotational constants (GHz): 1.971, 0.789, 0.745

22
C#CCC[C@H](Cl)C(C)C C8H13Cl
H 0.249 2.668 -0.878
C -1.149 1.837 1.394
H 1.293 -2.533 -1.857
H 1.560 -0.898 0.015
H -1.722 1.093 1.948
H -1.812 2.301 0.665
C -0.507 -3.749 0.495
C 0.848 2.254 -0.068
C 0.424 -2.088 -1.372
H 0.702 0.780 1.475
C 0.814 -0.737 -0.767
H -0.333 -1.937 -2.142
Cl -1.492 0.502 -1.463
C -0.089 -3.015 -0.364
H 1.271 -0.121 -1.541
H -0.938 -0.680 0.467
H 1.126 3.070 0.597
H 1.763 1.844 -0.493
C 0.052 1.207 0.702
H -0.880 -4.408 1.239
H -0.823 2.605 2.094
C -0.355 0.006 -0.147

**CC(C)(C)[C@H]1CCCCC[C@H](CCCc2nnn(C(C)(C)C)n2)S1, C19H36N4S**

Frequencies (harmonic, cm-1): 21, 27, 43, 48, 57, 69, 78, 87, 113, 140, 157, 167, 182, 207, 213, 215, 220, 239, 243, 255, 273, 277, 285, 296, 305, 312, 314, 325, 340, 352, 364, 375, 384, 393, 411, 433, 445, 460, 469, 480, 502, 517, 523, 587, 659, 687, 720, 726, 752, 759, 778, 807, 846, 854, 866, 870, 904, 918, 938, 944, 948, 951, 955, 956, 960, 976, 1002, 1019, 1038, 1043, 1046, 1054, 1056, 1062, 1067, 1075, 1095, 1104, 1112, 1124, 1133, 1158, 1171, 1197, 1212, 1219, 1228, 1230, 1240, 1247, 1256, 1268, 1272, 1277, 1285, 1294, 1308, 1322, 1329, 1339, 1344, 1360, 1370, 1371, 1385, 1386, 1390, 1396, 1398, 1401, 1404, 1404, 1404, 1409, 1431, 1432, 1435, 1474, 1478, 1479, 1481, 1488, 1489, 1490, 1490, 1492, 1493, 1496, 1499, 1503, 1505, 1507, 1508, 1510, 1520, 1524, 1529, 1544, 2998, 3009, 3011, 3013, 3023, 3025, 3027, 3033, 3042, 3042, 3042, 3046, 3048, 3050, 3053, 3055, 3056, 3066, 3066, 3086, 3091, 3092, 3095, 3100, 3102, 3102, 3103, 3112, 3118, 3123, 3127, 3128, 3131, 3135, 3147, 3149
Zero-point energy: 14.675 eV
Entropy at 298.15 K (vibrations below 60 cm^-1 counted as 60): 714.1 J/(mol K)
Rotational constants (GHz): 0.270, 0.185, 0.166

60
CC(C)(C)[C@H]1CCCCC[C@H](CCCc2nnn(C(C)(C)C)n2)S1 C19H36N4S
H -2.392 -1.783 -1.525
C -2.291 -2.855 1.915
H 3.269 -0.362 1.143
C -1.137 -0.831 -0.072
H -2.556 1.827 0.797
H -3.273 3.434 0.605
H 1.228 -0.079 -1.017
H -0.227 -4.613 1.488
H -1.919 -0.608 0.654
C -1.803 -0.864 -1.449
H 3.547 1.989 -0.788
H -2.215 3.089 1.983
N 1.352 1.577 1.728
H -0.858 -2.952 -0.262
H 1.033 -3.650 2.267
S 1.362 -2.170 0.159
C -2.384 2.894 0.927
H -2.537 -3.182 2.926
H -2.560 -3.660 1.227
C 1.538 -1.546 -2.562
C -0.041 -3.816 2.210
C -0.898 -0.754 -2.675
C 3.699 0.086 0.247
C 1.925 1.889 0.545
C 3.287 -0.706 -0.990
H -0.724 5.032 1.364
C -0.923 4.842 0.310
C 1.792 -1.000 -1.162
C -1.210 3.362 0.081
H -1.019 -0.522 2.633
H -1.627 2.019 -1.562
N 1.088 2.545 -0.254
C -0.439 -1.428 2.811
H -0.379 -4.159 3.189
H -0.439 0.004 0.001
H 4.783 0.014 0.344
H -2.350 3.627 -1.708
H 0.615 -1.163 2.742
C -0.795 -2.540 1.826
C 0.093 -1.913 -2.873
H -0.060 5.155 -0.275
H 3.621 -0.169 -1.884
H -0.617 3.402 -2.000
H 0.054 -2.250 -3.910
H -2.526 -0.044 -1.491
H -0.201 -2.771 -2.268
H -1.786 5.432 0.005
H -2.917 -1.992 1.689
H 3.969 2.109 0.913
C -0.465 -2.143 0.360
H 2.178 -2.420 -2.710
N 0.128 2.048 1.678
N -0.009 2.608 0.493
H 3.818 -1.663 -0.993
C -1.461 3.082 -1.394
H 1.867 -0.783 -3.277
C 3.339 1.575 0.200
H -0.350 0.193 -2.635
H -1.547 -0.684 -3.550
H -0.647 -1.762 3.829

**C=C[C@]1(O[C@](C)(Br)S(C)(=O)=O)CCCCO1, C10H17BrO4S**

Frequencies (harmonic, cm-1): 36, 50, 61, 78, 110, 125, 136, 173, 186, 191, 223, 250, 258, 274, 274, 294, 310, 325, 356, 367, 391, 451, 477, 498, 512, 539, 590, 626, 632, 694, 720, 745, 793, 795, 868, 900, 924, 946, 965, 972, 976, 982, 1004, 1019, 1025, 1076, 1091, 1097, 1120, 1143, 1169, 1192, 1200, 1218, 1240, 1284, 1308, 1317, 1326, 1344, 1360, 1370, 1376, 1380, 1412, 1416, 1450, 1452, 1468, 1485, 1491, 1494, 1496, 1510, 1531, 1692, 3048, 3050, 3056, 3057, 3070, 3070, 3096, 3109, 3112, 3131, 3158, 3159, 3174, 3175, 3187, 3194, 3255
Zero-point energy: 7.298 eV
Entropy at 298.15 K (vibrations below 60 cm^-1 counted as 60): 558.8 J/(mol K)
Rotational constants (GHz): 0.583, 0.305, 0.241

33
C=C[C@]1(O[C@](C)(Br)S(C)(=O)=O)CCCCO1 C10H17BrO4S
S -2.490 -1.027 -1.522
O -0.789 0.323 -0.205
O -2.021 -2.191 -0.825
C 1.567 0.319 2.539
H -4.045 0.669 -1.017
H 1.746 -2.399 0.497
C 0.328 0.793 1.793
H -4.497 -0.955 -0.412
H 2.435 0.859 2.159
H 1.198 -1.753 3.069
H 2.727 2.878 -1.190
C 2.363 1.943 -0.789
C 0.551 0.597 0.287
H 0.850 0.178 -2.504
O -2.990 -1.147 -2.857
C 1.115 1.837 -0.343
H -0.450 -0.607 -3.426
C 1.746 -1.187 2.314
H -0.542 0.206 2.092
H 0.103 1.840 1.989
H 1.485 0.547 3.600
H 0.293 -1.440 -2.038
H 0.438 2.681 -0.364
C -0.013 -0.477 -2.440
C -1.063 0.131 -1.535
C 1.210 -1.562 0.933
O 1.399 -0.471 0.026
H 2.797 -1.459 2.402
H -3.250 -0.003 0.449
H 3.035 1.098 -0.766
H 0.149 -1.820 0.961
C -3.696 -0.227 -0.514
Br -1.689 1.826 -2.362

**C=C[C@]1(O[C@@](C)(Br)S(C)(=O)=O)CCCCO1, C10H17BrO4S**

Frequencies (harmonic, cm-1): 34, 54, 63, 86, 107, 130, 134, 175, 178, 200, 217, 238, 262, 272, 276, 296, 302, 326, 358, 360, 384, 452, 468, 503, 514, 537, 593, 620, 628, 701, 715, 743, 794, 796, 865, 903, 923, 947, 961, 974, 977, 991, 1004, 1018, 1028, 1080, 1092, 1100, 1122, 1142, 1168, 1189, 1201, 1218, 1238, 1284, 1305, 1315, 1321, 1345, 1359, 1371, 1376, 1379, 1408, 1412, 1448, 1452, 1468, 1493, 1493, 1493, 1497, 1511, 1529, 1692, 3048, 3052, 3059, 3060, 3069, 3069, 3095, 3111, 3114, 3133, 3155, 3156, 3174, 3174, 3178, 3194, 3252
Zero-point energy: 7.296 eV
Entropy at 298.15 K (vibrations below 60 cm^-1 counted as 60): 558.4 J/(mol K)
Rotational constants (GHz): 0.594, 0.301, 0.250

33
C=C[C@]1(O[C@@](C)(Br)S(C)(=O)=O)CCCCO1 C10H17BrO4S
H -0.303 -3.984 -0.258
C -0.987 -2.391 -1.575
H 0.082 -0.704 -2.446
H 4.109 2.422 -0.193
H -1.992 -3.550 -0.041
Br 1.534 0.205 2.624
H -0.867 2.564 0.792
H -0.212 2.544 2.441
H -3.227 -0.052 -0.248
H 0.985 -1.580 -1.218
O 0.727 0.426 -0.011
H -0.991 -2.498 1.850
C -0.477 1.930 1.585
C 0.773 1.228 1.101
C 3.415 1.653 0.140
H -1.223 1.196 1.872
C -1.448 0.752 -1.023
O -1.106 -0.889 0.642
S 1.983 2.539 0.663
C -1.000 -3.144 -0.236
C -2.769 0.697 -0.877
H 3.821 1.101 0.981
O 2.293 3.286 1.843
C -0.009 -1.228 -1.496
H -0.976 1.504 -1.644
O 1.417 3.201 -0.477
H 3.138 0.999 -0.680
C -0.586 -2.199 0.887
H -1.981 -1.999 -1.793
H -0.720 -3.057 -2.394
C -0.494 -0.243 -0.425
H -3.409 1.411 -1.373
H 0.499 -2.141 0.984

**O=[N+]([O-])C[C@H](O)[C@@H](O)c1ccc(C(F)(F)F)cc1, C10H10F3NO4**

Frequencies (harmonic, cm-1): 3, 25, 39, 48, 67, 100, 129, 150, 216, 225, 248, 278, 311, 356, 396, 407, 412, 438, 445, 472, 492, 532, 572, 585, 603, 615, 630, 644, 672, 756, 774, 791, 856, 859, 864, 892, 929, 974, 985, 998, 1037, 1091, 1105, 1118, 1135, 1138, 1178, 1204, 1208, 1227, 1230, 1257, 1289, 1313, 1339, 1349, 1359, 1367, 1400, 1413, 1431, 1448, 1454, 1470, 1562, 1610, 1631, 1671, 2992, 3068, 3102, 3181, 3184, 3203, 3210, 3217, 3739, 3778
Zero-point energy: 5.548 eV
Entropy at 298.15 K (vibrations below 60 cm^-1 counted as 60): 540.5 J/(mol K)
Rotational constants (GHz): 0.855, 0.199, 0.176

28
O=[N+]([O-])C[C@H](O)[C@@H](O)c1ccc(C(F)(F)F)cc1 C10H10F3NO4
H -0.642 2.170 2.712
O -2.260 1.074 -1.375
H -2.295 -0.160 0.280
C 0.042 -1.309 0.023
C -1.633 0.555 -0.225
H -0.581 -1.744 0.793
C -0.718 1.310 2.052
C -0.365 -0.146 -0.629
F 3.293 -3.347 -1.552
O -1.032 -0.685 3.218
H -2.888 1.735 -1.063
O -2.761 0.578 2.895
H 2.251 0.189 -2.765
H 0.103 1.271 -2.164
O -2.517 2.497 0.908
F 3.770 -1.710 -2.871
C 1.636 -0.221 -1.978
C -1.347 1.726 0.730
H 0.250 0.839 1.917
C 3.353 -2.014 -1.638
C 0.437 0.390 -1.636
H -3.052 2.045 1.573
H -0.624 2.378 0.237
F 4.316 -1.616 -0.792
C 2.037 -1.373 -1.312
C 1.243 -1.921 -0.311
N -1.566 0.316 2.781
H 1.552 -2.825 0.192